Geometry (calculated, isolated molecules, Å, at the energy minimum):

18
C9H5NO3
N 1.37 -3.50 1.93
O 0.97 2.20 -2.31
C -2.70 0.78 1.00
H 2.98 1.21 -2.73
H 2.11 -1.06 -0.42
C -0.63 0.93 -0.35
H -1.45 -1.40 1.96
H -1.01 1.83 -0.83
C 1.14 -0.69 -0.14
C 0.63 0.45 -0.73
O 2.57 0.65 -2.04
O -3.40 0.25 1.84
H -3.03 1.69 0.47
C 1.38 1.21 -1.77
C -1.37 0.26 0.61
C -0.86 -0.89 1.21
C 0.39 -1.36 0.84
C 0.93 -2.55 1.45

Structure: N#Cc1cc(C=O)cc(C(=O)O)c1

16
C8H4FNO2
H -1.71 -0.78 3.38
C -0.40 0.46 -1.85
F -0.92 0.76 -3.04
O -2.85 -0.30 1.47
C 0.97 0.40 -1.72
N 4.08 -0.05 -0.17
H -2.33 0.28 -0.92
C -0.71 -0.10 0.45
H 1.09 -0.41 1.59
H 1.61 0.59 -2.57
C 2.93 0.01 -0.30
C -1.65 -0.35 1.57
C -1.26 0.22 -0.79
C 0.67 -0.17 0.62
C 1.50 0.08 -0.47
O -1.02 -0.63 2.72

Structure: N#Cc1cc(F)cc(C(=O)O)c1

27
C14H11NS
C 2.62 -1.96 -0.62
H -1.83 2.10 -1.48
C 3.29 -0.92 0.02
C 1.31 0.44 -0.20
C -2.00 -0.32 0.86
S 3.51 1.58 1.05
C 0.64 -0.60 -0.85
C -2.09 1.61 -0.56
C -2.87 2.27 0.39
H -0.76 0.17 -2.26
H 4.31 -1.06 0.36
H -1.65 -1.33 1.05
C 3.30 -3.21 -0.83
H 0.81 -2.63 -1.55
C -2.77 0.33 1.81
H -3.04 -0.17 2.73
C -1.65 0.31 -0.33
C -3.21 1.63 1.58
C -0.78 -0.40 -1.33
H -3.20 3.28 0.20
H -3.81 2.14 2.31
H -1.20 -1.38 -1.57
C 2.63 0.29 0.23
H 2.50 2.46 1.06
H 0.79 1.37 -0.02
N 3.84 -4.22 -0.99
C 1.30 -1.80 -1.06

Structure: N#Cc1cc(S)cc(Cc2ccccc2)c1

18
C7H5ClN2O3
C 1.45 -0.09 -0.32
O 2.62 1.78 -0.99
C -0.85 0.04 0.30
C -2.14 0.77 0.55
O 3.68 -0.11 -0.91
H -1.75 -1.80 0.90
N 2.68 0.58 -0.78
H -1.65 2.28 -0.78
H -3.14 2.45 0.07
N -2.24 2.01 -0.01
H 2.40 -2.01 -0.25
O -3.01 0.28 1.23
Cl 0.32 -3.76 0.65
H 0.37 1.74 -0.31
C 0.32 -2.06 0.34
C -0.84 -1.33 0.55
C 0.31 0.68 -0.14
C 1.49 -1.45 -0.10

Structure: NC(=O)c1cc(Cl)cc([N+](=O)[O-])c1